## Bonds broken and formed (calculated, gas phase, 298.15 K, bond dissociation enthalpies in kJ/mol, machine-learned potential, ±2 kJ/mol)

CC(=O)OC1CC(C(C)=O)OC1=O + Cl → CC(=O)C1CC(Cl)C(=O)O1 + CC(=O)O; broken C-O in CC(=O)OC1CC(C(C)=O)OC1=O 342.7, Cl-H in Cl 431.1; formed C-Cl in CC(=O)C1CC(Cl)C(=O)O1 316.3, O-H in CC(=O)O 457.3; ΔH 773.8 - 773.6 = 0.2 kJ/mol

CC(C)c1nnnn1C + ClCl → CCl + CC(Cl)c1nnnn1C; broken C-C in CC(C)c1nnnn1C 330.2, Cl-Cl in ClCl 242.0; formed C-Cl in CCl 349.7, C-Cl in CC(Cl)c1nnnn1C 303.7; ΔH 572.2 - 653.4 = -81.2 kJ/mol

CC(=O)Nc1cccc(C)c1NC(C)=O + [H][H] → CC=O + CC(=O)Nc1cccc(C)c1N; broken C-N in CC(=O)Nc1cccc(C)c1NC(C)=O 322.1, H-H in [H][H] 435.4; formed C-H in CC=O 372.9, N-H in CC(=O)Nc1cccc(C)c1N 352.8; ΔH 757.5 - 725.7 = 31.8 kJ/mol